Heats of reaction (calculated, isolated molecules, 298.15 K, ±0.03 eV)

| reaction | type | heat of reaction (eV) |
| --- | --- | --- |
| Clc1ccc(C2C3C=CC=CC32)cc1 + [H][H] (hydrogen) ⇌ Clc1ccc(C2CC=CC=CC2)cc1 | opening of the three-membered ring with hydrogen | -1.076 |
| Clc1ccc(C2C3C=CC=CC32)cc1 + BrBr (bromine) ⇌ Clc1ccc(C2C3C=CC(Br)C(Br)C32)cc1 | addition of bromine to the C=C bond | -0.908 |
| Clc1ccc(C2C3C=CC=CC32)cc1 + C=C (ethylene) ⇌ Clc1ccc(C2C3C4C=CC(CC4)C23)cc1 | Diels-Alder reaction with ethylene | -1.113 |
| Clc1ccc(C2C3C=CC=CC32)cc1 + ClCl (chlorine) ⇌ Clc1ccc(C2C3C=CC=CC32)c(Cl)c1 + Cl (hydrogen chloride) | chlorination of the aromatic ring | -1.215 |
| Nc1ccc(C2C3C=CC=CC32)cc1 + O[N+](=O)[O-] (nitric acid) ⇌ Nc1ccc(C2C3C=CC=CC32)cc1[N+](=O)[O-] + O (water) | nitration of the aromatic ring with nitric acid | -1.410 |
| Nc1ccc(C2C3C=CC=CC32)cc1 + Cl (hydrogen chloride) ⇌ Nc1ccc(C2C3C=CC(Cl)CC32)cc1 | addition of hydrogen chloride to the C=C bond | -0.342 |
| Nc1ccc(C2C3C=CC=CC32)cc1 + ClCl (chlorine) ⇌ Nc1ccc(C2C3C=CC=CC32Cl)cc1 + Cl (hydrogen chloride) | chlorination of a saturated carbon | -1.250 |
| Nc1ccc(C2C3C=CC=CC32)cc1 + ClCl (chlorine) ⇌ Nc1ccc(C2C3C=CC=CC32)c(Cl)c1 + Cl (hydrogen chloride) | chlorination of the aromatic ring | -1.274 |
| O=C(O)C1C2C=CC=CC21 + CO (methanol) ⇌ COC(=O)C1C2C=CC=CC21 + O (water) | esterification with methanol | -0.214 |
| O=C(O)C1C2C=CC=CC21 + [H][H] (hydrogen) ⇌ O=C(O)C1CC=CC=CC1 | opening of the three-membered ring with hydrogen | -0.999 |
| O=C(O)C1C2C=CC=CC21 + [H][H] (hydrogen) ⇌ O=C(O)CC1C=CC=CC1 | opening of the three-membered ring with hydrogen | -1.167 |
| O=C(O)C1C2C=CC=CC21 + ClCl (chlorine) ⇌ O=C(O)C1(Cl)C2C=CC=CC21 + Cl (hydrogen chloride) | chlorination of a saturated carbon | -1.042 |
| O=CC1C2C=CC=CC12 + ClCl (chlorine) ⇌ O=CC1(Cl)C2C=CC=CC21 + Cl (hydrogen chloride) | chlorination of a saturated carbon | -1.190 |
| O=CC1C2C=CC=CC12 + BrBr (bromine) ⇌ O=CC1C2C=CC(Br)C(Br)C12 | addition of bromine to the C=C bond | -0.779 |
| O=CC1C2C=CC=CC12 + Cl (hydrogen chloride) ⇌ O=CC1C2C=CC(Cl)CC12 | addition of hydrogen chloride to the C=C bond | -0.311 |
| O=CC1C2C=CC=CC12 + [H][H] (hydrogen) ⇌ O=CCC1C=CC=CC1 | opening of the three-membered ring with hydrogen | -1.130 |